## Bond dissociation enthalpies, computed (gas phase, 298.15 K, some bonds left out, from a machine-learned potential, ±1.9 kJ/mol)

### COCC1CC1=O

bond  radicals formed                       bond dissociation enthalpy (kJ/mol)
C-O   methyl radical, [CH3] + [O]CC1CC1=O   352
C-O   methoxy radical, C[O] + [CH2]C1CC1=O  345
C-H   [CH2]OCC1CC1=O + hydrogen atom, [H]   404
C-H   CO[CH]C1CC1=O + hydrogen atom, [H]    389
C-H   COC[C]1CC1=O + hydrogen atom, [H]     411

### CCC=NCS

bond  radicals formed                      bond dissociation enthalpy (kJ/mol)
C-C   methyl radical, [CH3] + [CH2]C=NCS   329
C-C   ethyl radical, [CH2]C + [CH]=NCS     380
C-N   CCC=[N] + [CH2]S                     286
C-S   [CH2]N=CCC + sulfanyl radical, [SH]  264
C-H   [CH2]CC=NCS + hydrogen atom, [H]     428
C-H   C[CH]C=NCS + hydrogen atom, [H]      363
C-H   CC[C]=NCS + hydrogen atom, [H]       408
C-H   CCC=N[CH]S + hydrogen atom, [H]      347
S-H   CCC=NC[S] + hydrogen atom, [H]       366

### CCc1cnc(F)s1

bond  radicals formed                          bond dissociation enthalpy (kJ/mol)
C-C   methyl radical, [CH3] + [CH2]c1cnc(F)s1  319
C-C   ethyl radical, [CH2]C + Fc1nc[c]s1       456
C-F   CCc1cn[c]s1 + fluorine atom, [F]         514
C-H   [CH2]Cc1cnc(F)s1 + hydrogen atom, [H]    426
C-H   C[CH]c1cnc(F)s1 + hydrogen atom, [H]     357
C-H   CCc1[c]nc(F)s1 + hydrogen atom, [H]      481

### S=CC1CO1

bond  radicals formed                   bond dissociation enthalpy (kJ/mol)
C-C   [CH]=S + [CH]1CO1                 382
C-H   S=[C]C1CO1 + hydrogen atom, [H]   389
C-H   S=C[C]1CO1 + hydrogen atom, [H]   348
C-H   S=CC1[CH]O1 + hydrogen atom, [H]  432

### COCC(N)(O)[N+](=O)[O-]

bond  radicals formed                                   bond dissociation enthalpy (kJ/mol)
C-O   methyl radical, [CH3] + NC(O)(C[O])[N+](=O)[O-]   356
C-O   methoxy radical, C[O] + [CH2]C(N)(O)[N+](=O)[O-]  365
C-C   [CH2]OC + N[C](O)[N+](=O)[O-]                     282
C-N   COC[C](O)[N+](=O)[O-] + amino radical, [NH2]      351
C-O   COC[C](N)[N+](=O)[O-] + hydroxyl radical, [OH]    352
C-H   [CH2]OCC(N)(O)[N+](=O)[O-] + hydrogen atom, [H]   408
C-H   CO[CH]C(N)(O)[N+](=O)[O-] + hydrogen atom, [H]    401
N-H   COCC([NH])(O)[N+](=O)[O-] + hydrogen atom, [H]    447
O-H   COCC(N)([O])[N+](=O)[O-] + hydrogen atom, [H]     461
C-N   COC[C](N)O + O=[N+][O-]                           252

### C=C(C(F)F)C1CC1

bond  radicals formed                          bond dissociation enthalpy (kJ/mol)
C-C   C=[C]C1CC1 + F[CH]F                      424
C-F   C=C([CH]F)C1CC1 + fluorine atom, [F]     447
C-C   C=[C]C(F)F + [CH]1CC1                    469
C-H   [CH]=C(C(F)F)C1CC1 + hydrogen atom, [H]  471
C-H   C=C([C](F)F)C1CC1 + hydrogen atom, [H]   387
C-H   C=C([C]1CC1)C(F)F + hydrogen atom, [H]   404
C-H   C=C(C(F)F)C1[CH]C1 + hydrogen atom, [H]  456